Computed bond strengths (gas phase, 298.15 K, ±0.6 kcal/mol):

C=CCC(CO)CC(=C)C

bond: radicals formed; bond dissociation enthalpy (kcal/mol)
- C-C: [CH]=C + [CH2]C(CO)CC(=C)C; 100.5
- C-C: [CH2]C=C + C=C(C)C[CH]CO; 74.1
- C-C: C=CC[CH]CC(=C)C + [CH2]O; 85.4
- C-O: [CH2]C(CC=C)CC(=C)C + [OH]; 94.2
- C-C: C=CC[CH]CO + [CH2]C(=C)C; 75.6
- C-C: [CH2]C(CO)CC=C + C=[C]C; 98.1
- C-C: C=[C]CC(CO)CC=C + [CH3]; 98.8
- C-H: [CH]=CCC(CO)CC(=C)C + [H]; 111.1
- C-H: C=[C]CC(CO)CC(=C)C + [H]; 107.0
- C-H: C=C[CH]C(CO)CC(=C)C + [H]; 86.3
- C-H: C=CC[C](CO)CC(=C)C + [H]; 97.4
- C-H: C=CCC([CH]O)CC(=C)C + [H]; 95.8
- O-H: C=CCC(C[O])CC(=C)C + [H]; 104.5
- C-H: C=CCC([CH]C(=C)C)CO + [H]; 86.7
- C-H: [CH]=C(C)CC(CO)CC=C + [H]; 111.6
- C-H: [CH2]C(=C)CC(CO)CC=C + [H]; 88.1

CC(=O)NC1CCCC(NC(C)=O)C1

- C-C: [CH3] + CC(=O)NC1CCCC(N[C]=O)C1; 88.4
- C-N: C[C]=O + CC(=O)NC1CCCC([NH])C1; 96.7
- C-N: CC([NH])=O + CC(=O)NC1C[CH]CCC1; 96.5
- C-H: [CH2]C(=O)NC1CCCC(NC(C)=O)C1 + [H]; 98.4
- N-H: CC(=O)[N]C1CCCC(NC(C)=O)C1 + [H]; 107.7
- C-H: CC(=O)N[C]1CCCC(NC(C)=O)C1 + [H]; 92.2
- C-H: CC(=O)NC1[CH]CCC(NC(C)=O)C1 + [H]; 99.8
- C-H: CC(=O)NC1C[CH]CC(NC(C)=O)C1 + [H]; 98.8
- C-H: CC(=O)NC1[CH]C(NC(C)=O)CCC1 + [H]; 100.5

c1ccc(Oc2cnnc3ncoc23)nc1

- C-O: [c]1ccccn1 + [O]c1cnnc2ncoc12; 85.3
- C-O: [O]c1ccccn1 + [c]1cnnc2ncoc12; 86.0
- C-H: [c]1ccc(Oc2cnnc3ncoc23)nc1 + [H]; 114.9
- C-H: [c]1ccnc(Oc2cnnc3ncoc23)c1 + [H]; 113.0
- C-H: [c]1cccnc1Oc1cnnc2ncoc12 + [H]; 115.2
- C-H: [c]1nnc2ncoc2c1Oc1ccccn1 + [H]; 109.9
- C-H: [c]1nc2nncc(Oc3ccccn3)c2o1 + [H]; 118.7
- C-H: [c]1cccc(Oc2cnnc3ncoc23)n1 + [H]; 109.0

C#CC(C)=C[N+](=O)[O-]

- C-C: [C]#C + C[C]=C[N+](=O)[O-]; 132.5
- C-C: C#C[C]=C[N+](=O)[O-] + [CH3]; 92.7
- C-H: [C]#CC(C)=C[N+](=O)[O-] + [H]; 132.6
- C-H: C#CC([CH2])=C[N+](=O)[O-] + [H]; 89.6
- C-H: C#CC(C)=[C][N+](=O)[O-] + [H]; 116.7
- C-N: [CH]=C(C)C#C + O=[N+][O-]; 70.1

COS(=O)(=O)c1cccc(CN)c1

- C-O: [CH3] + NCc1cccc(S([O])(=O)=O)c1; 86.7
- O-S: C[O] + NCc1cccc([S](=O)=O)c1; 80.3
- C-S: CO[S](=O)=O + NCc1c[c]ccc1; 89.3
- C-C: COS(=O)(=O)c1c[c]ccc1 + [CH2]N; 96.4
- C-N: [CH2]c1cccc(S(=O)(=O)OC)c1 + [NH2]; 73.8
- C-H: [CH2]OS(=O)(=O)c1cccc(CN)c1 + [H]; 100.5
- C-H: COS(=O)(=O)c1[c]ccc(CN)c1 + [H]; 114.9
- C-H: COS(=O)(=O)c1c[c]cc(CN)c1 + [H]; 113.0
- C-H: COS(=O)(=O)c1cc[c]c(CN)c1 + [H]; 114.0
- C-H: COS(=O)(=O)c1cccc([CH]N)c1 + [H]; 79.9
- N-H: COS(=O)(=O)c1cccc(C[NH])c1 + [H]; 101.4
- C-H: COS(=O)(=O)c1[c]c(CN)ccc1 + [H]; 114.7

CC(=O)C1CCCCC1P(C)C

- C-C: [CH3] + CP(C)C1CCCCC1[C]=O; 84.1
- C-C: C[C]=O + CP(C)C1[CH]CCCC1; 81.5
- C-P: CC(=O)C1[CH]CCCC1 + C[P]C; 70.4
- C-P: C[P]C1CCCCC1C(C)=O + [CH3]; 73.1
- C-H: [CH2]C(=O)C1CCCCC1P(C)C + [H]; 96.1
- C-H: CC(=O)[C]1CCCCC1P(C)C + [H]; 85.8
- C-H: CC(=O)C1[CH]CCCC1P(C)C + [H]; 99.4
- C-H: CC(=O)C1C[CH]CCC1P(C)C + [H]; 99.1
- C-H: CC(=O)C1CC[CH]CC1P(C)C + [H]; 99.1
- C-H: CC(=O)C1CCC[CH]C1P(C)C + [H]; 97.7
- C-H: CC(=O)C1CCCC[C]1P(C)C + [H]; 93.0
- C-H: [CH2]P(C)C1CCCCC1C(C)=O + [H]; 97.1

Cc1c[nH]c(N(C)C)n1

- C-C: [CH3] + CN(C)c1n[c]c[nH]1; 109.6
- C-N: Cc1c[nH][c]n1 + C[N]C; 101.8
- C-N: C[N]c1nc(C)c[nH]1 + [CH3]; 64.0
- C-H: [CH2]c1c[nH]c(N(C)C)n1 + [H]; 89.5
- C-H: Cc1[c][nH]c(N(C)C)n1 + [H]; 117.3
- N-H: CC1=C[N]C(N(C)C)=N1 + [H]; 75.2
- C-H: [CH2]N(C)c1nc(C)c[nH]1 + [H]; 90.8

C=Cc1nnncc1C(C)(C)CCCc1cc2ncnnc2nn1

- C-C: [CH]=C + CC(C)(CCCc1cc2ncnnc2nn1)c1[c]nnnc1; 108.3
- C-C: C=Cc1[c]cnnn1 + C[C](C)CCCc1cc2ncnnc2nn1; 96.4
- C-C: C=Cc1nnncc1[C](C)CCCc1cc2ncnnc2nn1 + [CH3]; 74.2
- C-C: C=Cc1nnncc1[C](C)C + [CH2]CCc1cc2ncnnc2nn1; 77.0
- C-C: [CH2]C(C)(C)c1cnnnc1C=C + [CH2]Cc1cc2ncnnc2nn1; 91.8
- C-C: [CH2]CC(C)(C)c1cnnnc1C=C + [CH2]c1cc2ncnnc2nn1; 81.6
- C-C: [CH2]CCC(C)(C)c1cnnnc1C=C + [c]1cc2ncnnc2nn1; 108.5
- C-H: [CH]=Cc1nnncc1C(C)(C)CCCc1cc2ncnnc2nn1 + [H]; 113.0
- C-H: C=[C]c1nnncc1C(C)(C)CCCc1cc2ncnnc2nn1 + [H]; 101.6
- C-H: C=Cc1nnn[c]c1C(C)(C)CCCc1cc2ncnnc2nn1 + [H]; 105.5
- C-H: [CH2]C(C)(CCCc1cc2ncnnc2nn1)c1cnnnc1C=C + [H]; 100.3
- C-H: C=Cc1nnncc1C(C)(C)[CH]CCc1cc2ncnnc2nn1 + [H]; 96.2
- C-H: C=Cc1nnncc1C(C)(C)C[CH]Cc1cc2ncnnc2nn1 + [H]; 97.6
- C-H: C=Cc1nnncc1C(C)(C)CC[CH]c1cc2ncnnc2nn1 + [H]; 87.0
- C-H: C=Cc1nnncc1C(C)(C)CCCc1[c]c2ncnnc2nn1 + [H]; 112.6
- C-H: C=Cc1nnncc1C(C)(C)CCCc1cc2n[c]nnc2nn1 + [H]; 111.2